# Geometry, calculated (isolated molecules, Å, at the energy minimum)

## COc1ccc(CCC(Cl)Cl)cc1, C10H12Cl2O

25
COc1ccc(CCC(Cl)Cl)cc1
H -1.5608 -0.7011 2.3430
C -0.7534 0.0261 2.2638
C -1.0225 -0.4316 -0.2025
C 0.5306 1.7601 -0.8679
Cl -0.1034 -3.1049 2.3294
H -1.3165 0.5371 -4.1586
C -0.2259 0.5385 -4.1946
H 0.6753 2.1078 1.2293
H -1.1885 -0.7917 -2.3078
C 1.0540 -1.7543 2.2743
H 0.2877 -0.7660 3.9968
C -0.5145 0.3628 0.8164
H 0.1052 1.0007 -5.1181
H 0.1396 -0.4888 -4.1497
H 1.2678 -1.5812 1.2254
H -1.0697 0.9178 2.8072
Cl 2.5807 -2.2431 3.0376
C 0.4969 -0.5236 2.9547
C -0.7717 -0.1504 -1.5471
H 1.2887 0.2277 2.9401
H -1.6264 -1.2943 0.0483
C 0.2689 1.4660 0.4574
O 0.3174 1.3221 -3.1505
H 1.1310 2.6139 -1.1469
C 0.0093 0.9502 -1.8801

Rotational constants (GHz): 1.127, 0.273, 0.268

## CC(=O)OCNS(=O)(=O)CS, C4H9NO4S2

20
CC(=O)OCNS(=O)(=O)CS
H 0.4376 1.9400 1.0466
H -0.0017 -0.9582 0.8384
S 2.6252 -2.6340 0.6277
O 1.0265 -0.8835 -1.5712
H -2.7918 0.7908 -1.9152
O -1.2440 1.3547 0.1207
H 3.3400 -0.3986 0.9853
C -2.2470 0.4534 0.1022
H 2.2665 -3.0592 -0.5891
H -3.6540 1.7955 -0.7594
C -0.2122 1.0748 1.0782
H 3.7215 -0.9054 -0.6777
O -2.2789 -0.5041 0.8359
C -3.2670 0.7946 -0.9364
H -4.0690 0.0664 -0.9063
N 0.5430 -0.1070 0.7810
C 2.9813 -0.9475 0.1188
H -0.6646 0.9429 2.0564
S 1.5573 -0.0883 -0.5094
O 1.9312 1.2727 -0.7264

Rotational constants (GHz): 1.549, 0.483, 0.437

## O=C[C@@H]1CCC=C1C1CC1, C9H12O

22
O=C[C@@H]1CCC=C1C1CC1
H 3.1291 0.2366 -0.0509
H -2.6670 1.0690 0.3776
C 1.2952 -1.4676 0.7496
H 1.8014 1.8922 1.0707
H 1.1668 -1.2773 -1.3469
C 0.0708 1.4417 -0.1153
H 2.4508 0.6839 -1.6209
C -2.1463 -1.0593 0.7125
H 0.5657 -2.2941 0.8242
H -1.6814 -0.8300 1.6600
H -3.6144 -0.0969 -0.6483
C -2.7261 0.0868 -0.0645
C 1.1626 -0.6034 -0.4840
H -1.5274 -1.1919 -1.3950
H 1.8186 2.6665 -0.5048
H -2.6408 -2.0171 0.6582
O 2.1046 -1.2874 1.6273
H -0.7072 2.1784 0.0299
C -0.1563 0.1550 -0.3978
C -1.4486 -0.5457 -0.5292
C 1.5353 1.7545 0.0202
C 2.2145 0.5064 -0.5727

Rotational constants (GHz): 2.093, 1.080, 0.826

## COc1ccc(CC(=O)C[C@@H](O)N(C)C)cc1, C13H19NO3

36
COc1ccc(CC(=O)C[C@@H](O)N(C)C)cc1
C 3.3061 2.2363 1.7134
C -1.9756 -3.0406 0.4149
H -0.1106 1.2169 -0.0221
H -3.3710 -4.8440 2.7166
C 0.6098 1.5254 -0.7820
H 2.3293 0.5950 0.0710
H 3.5448 1.1813 1.8378
H -1.5542 0.9045 -2.2875
C 2.0067 1.6094 -0.1860
H 4.1239 2.7163 1.1651
H 0.2825 -2.3659 -2.0193
H 3.2312 2.6908 2.7000
C -2.3201 -0.8441 -0.5032
C -0.5535 -2.2197 -1.3474
H -0.3626 -4.1572 -0.4323
H -0.7916 -0.2904 -3.3598
H -3.1482 -3.0843 2.8217
N 2.0250 2.3656 1.0330
O 2.9164 2.1615 -1.1326
O -2.2417 -4.0827 1.2443
H -3.5212 -1.6812 1.0608
C -0.9039 -3.2228 -0.4636
O 1.5272 0.1910 -2.5435
C -3.3201 -3.9235 2.1455
H -2.8810 0.0818 -0.5119
H 0.6907 3.8789 0.4422
H 1.6842 4.2444 1.8440
C 1.6878 3.7724 0.8631
H 2.9089 1.5571 -1.8842
C 0.5362 0.5739 -1.9512
C -0.8415 0.0804 -2.3373
C -1.2613 -1.0126 -1.3833
C -2.6883 -1.8470 0.3955
H 2.3997 4.3024 0.2219
H 0.2963 2.5040 -1.1557
H -4.2603 -3.7732 1.6121

Rotational constants (GHz): 0.775, 0.207, 0.186